## Conformers (calculated, gas phase, atoms numbered as in the SMILES, hydrogens last, ±0.1 kcal/mol)

### O=C(Nc1cccc2cnccc12)N[C@@H]1CO[C@@H]2COCS[C@H]12

| conformer | shape | energy above the lowest (kcal/mol) |
| --- | --- | --- |
| 1 | O1-C2-N3-C4 162°; C2-N3-C4-C5 -101°; O1-C2-N14-C15 6°; C2-N14-C15-C16 -168°; O17 on C18 axial; C15 on C23 equatorial | 0.00 |
| 2 | O1-C2-N3-C4 -165°; C2-N3-C4-C5 102°; O1-C2-N14-C15 13°; C2-N14-C15-C16 -173°; O17 on C18 axial; C15 on C23 equatorial | 0.16 |
| 3 | O1-C2-N3-C4 -161°; C2-N3-C4-C5 98°; O1-C2-N14-C15 15°; C2-N14-C15-C16 -171°; O17 on C18 axial; C15 on C23 equatorial | 0.19 |
| 4 | O1-C2-N3-C4 1°; C2-N3-C4-C5 0°; O1-C2-N14-C15 10°; C2-N14-C15-C16 -169°; O17 on C18 axial; C15 on C23 equatorial | 1.05 |
| 5 | O1-C2-N3-C4 2°; C2-N3-C4-C5 26°; O1-C2-N14-C15 -5°; C2-N14-C15-C16 -107°; O17 on C18 axial; C15 on C23 equatorial | 2.29 |

### O=C(Nc1cccc2cnccc12)N[C@@H]1CO[C@H]2COCS[C@@H]21

| conformer | shape | energy above the lowest (kcal/mol) |
| --- | --- | --- |
| 1 | O1-C2-N3-C4 -1°; C2-N3-C4-C5 -22°; O1-C2-N14-C15 8°; C2-N14-C15-C16 -78°; O17 on C18 equatorial; C15 on C23 equatorial | 0.00 |
| 2 | O1-C2-N3-C4 4°; C2-N3-C4-C5 14°; O1-C2-N14-C15 11°; C2-N14-C15-C16 -76°; O17 on C18 equatorial; C15 on C23 equatorial | 0.01 |
| 3 | O1-C2-N3-C4 -165°; C2-N3-C4-C5 100°; O1-C2-N14-C15 15°; C2-N14-C15-C16 -160°; O17 on C18 equatorial; C15 on C23 equatorial | 0.36 |
| 4 | O1-C2-N3-C4 -168°; C2-N3-C4-C5 109°; O1-C2-N14-C15 2°; C2-N14-C15-C16 -66° | 1.92 |
| 5 | O1-C2-N3-C4 -165°; C2-N3-C4-C5 105°; O1-C2-N14-C15 -8°; C2-N14-C15-C16 54°; O17 on C18 equatorial; C15 on C23 equatorial | 2.04 |

### O=C(Nc1cccc2cnccc12)N[C@@H]1CO[C@H]2COCS[C@H]21

| conformer | shape | energy above the lowest (kcal/mol) |
| --- | --- | --- |
| 1 | O1-C2-N3-C4 177°; C2-N3-C4-C5 55°; O1-C2-N14-C15 -8°; C2-N14-C15-C16 -171°; O17 on C18 axial; C15 on C23 equatorial | 0.00 |
| 2 | O1-C2-N3-C4 -180°; C2-N3-C4-C5 -51°; O1-C2-N14-C15 14°; C2-N14-C15-C16 -68°; O17 on C18 equatorial; C15 on C23 axial | 0.22 |
| 3 | O1-C2-N3-C4 -163°; C2-N3-C4-C5 101°; O1-C2-N14-C15 15°; C2-N14-C15-C16 -138°; O17 on C18 equatorial; C15 on C23 axial | 0.36 |
| 4 | O1-C2-N3-C4 176°; C2-N3-C4-C5 66°; O1-C2-N14-C15 17°; C2-N14-C15-C16 -69°; O17 on C18 equatorial; C15 on C23 axial | 0.37 |
| 5 | O1-C2-N3-C4 -2°; C2-N3-C4-C5 -21°; O1-C2-N14-C15 12°; C2-N14-C15-C16 -71°; O17 on C18 equatorial; C15 on C23 axial | 0.58 |